Conformers, calculated (gas phase, atoms numbered as in the SMILES, hydrogens last, machine-learned potential, ±0.4 kJ/mol)

CC(=O)Nc1cc(F)nc(Br)c1

conformer: shape, energy above the lowest (kJ/mol)
1: C1-C2-N4-C5 178°; C2-N4-C5-C6 1°, 0.0
2: C1-C2-N4-C5 -177°; C2-N4-C5-C6 179°, 1.9
3: C1-C2-N4-C5 -1°; C2-N4-C5-C6 1°, 15.8
4: C1-C2-N4-C5 -1°; C2-N4-C5-C6 -179°, 16.4

CC(=O)Nc1cc(N)nc(C2CC2)c1

1: C1-C2-N4-C5 177°; C2-N4-C5-C6 4°; C6-C7-N8-H20 -163°; N9-C10-C11-C12 34°, 0.0
2: C1-C2-N4-C5 179°; C2-N4-C5-C6 -179°; C6-C7-N8-H20 163°; N9-C10-C11-C12 35°, 4.0
3: C1-C2-N4-C5 178°; C2-N4-C5-C6 -178°; C6-C7-N8-H20 164°; N9-C10-C11-C12 -146°, 10.0
4: C1-C2-N4-C5 -177°; C2-N4-C5-C6 -4°; C6-C7-N8-H20 26°; N9-C10-C11-C12 -118°, 15.7